Vibrations of N[C@@H](Cl)C(=O)NCc1cccs1, C7H9ClN2OS, calculated (isolated molecules, harmonic):

Harmonic vibrations (cm^-1): 14, 20, 58, 64, 112, 184, 223, 264, 290, 308, 336, 411, 458, 478, 534, 571, 580, 615, 676, 715, 723, 761, 774, 791, 846, 870, 917, 938, 1010, 1063, 1089, 1101, 1130, 1198, 1232, 1240, 1247, 1288, 1308, 1368, 1404, 1444, 1487, 1513, 1559, 1587, 1635, 1769, 3042, 3108, 3132, 3210, 3228, 3256, 3534, 3619, 3648
Zero-point energy: 100.0 kcal/mol
Entropy at 298.15 K (vibrations below 60 cm^-1 counted as 60): 469.0 J/(mol K)
Rotational constants (GHz): 1.648, 0.297, 0.283